**Vibrations of CC(=O)O/N=C/CCl, C4H6ClNO2 (computed, isolated molecules, harmonic)**

Harmonic vibrations (cm^-1): 28, 49, 77, 112, 136, 235, 323, 350, 444, 530, 591, 650, 758, 884, 920, 962, 987, 1024, 1069, 1123, 1203, 1238, 1284, 1358, 1406, 1481, 1484, 1488, 1690, 1856, 3068, 3098, 3144, 3144, 3174, 3184
Zero-point energy: 266.5 kJ/mol
Entropy at 298.15 K (vibrations below 60 cm^-1 counted as 60): 405.0 J/(mol K)
Rotational constants (GHz): 6.163, 0.568, 0.547